Calculated reaction enthalpies from bond strengths (isolated molecules, 298.15 K, bond dissociation enthalpies in kJ/mol, from a machine-learned potential, ±2 kJ/mol)

O=C(CO)CC(F)F + BrBr (bromine) -> O=C(Br)CC(F)F + OCBr: ΔH -34 kJ/mol
  broken: C-C in O=C(CO)CC(F)F 349, Br-Br in BrBr (bromine) 192
  formed: C-Br in O=C(Br)CC(F)F 288, C-Br in OCBr 287

CC(C)(C)c1cccc(NCBr)c1 + ClCl (chlorine) -> Cl (hydrogen chloride) + CC(C)(CCl)c1cccc(NCBr)c1: ΔH -120 kJ/mol
  broken: H-C in CC(C)(C)c1cccc(NCBr)c1 428, Cl-Cl in ClCl (chlorine) 242
  formed: H-Cl in Cl (hydrogen chloride) 431, C-Cl in CC(C)(CCl)c1cccc(NCBr)c1 359